Relaxed molecules: calculated positions (Å); atoms in no particular order

O1: at (-1.158, 1.099, -0.147)
H2: at (3.230, 0.109, 0.624)
C3: at (-1.180, -0.134, -0.764)
F4: at (-0.468, -0.228, -1.901)
H5: at (-2.139, -0.625, -0.863)
H6: at (-0.953, -0.345, 1.414)
C7: at (0.968, 0.053, 0.539)
C8: at (2.170, 0.078, 0.589)
C9: at (-0.469, -0.007, 0.508)

Bonds of each atom but hydrogen, with their lengths:
O1: C3 1.379, C9 1.458
C3: O1 1.379, F4 1.345, H5 1.082, C9 1.463
F4: C3 1.345
C7: C8 1.203, C9 1.439
C8: H2 1.061, C7 1.203
C9: O1 1.458, C3 1.463, H6 1.081, C7 1.439

Triple bond: C7#C8

SMILES: C#C[C@H]1O[C@H]1F

Atoms in the order of the SMILES: C8, C7, C9, O1, C3, F4


H1: at (1.888, -1.497, 0.850)
H2: at (-1.698, 1.452, 0.651)
H3: at (-0.686, 0.495, -2.845)
H4: at (0.227, 2.898, -0.171)
H5: at (1.209, 2.347, -1.534)
C6: at (0.629, 0.826, 1.708)
N7: at (0.061, -4.106, 2.248)
H8: at (-0.440, -0.985, -1.933)
H9: at (1.836, 0.621, -0.083)
N10: at (0.572, -0.464, 2.173)
H11: at (-1.992, -0.143, -0.047)
H12: at (0.951, -0.009, -2.424)
C13: at (0.835, 0.350, 0.259)
H14: at (-0.495, 2.744, -1.781)
C15: at (-1.614, 0.855, -0.257)
C16: at (-0.080, 0.034, -2.066)
C17: at (0.217, 2.302, -1.083)
H18: at (-1.121, -1.815, 0.450)
C19: at (0.878, -1.086, 0.885)
H20: at (-2.270, 1.295, -1.010)
H21: at (0.156, -2.575, -0.506)
C22: at (-0.177, 0.852, -0.780)
H23: at (0.695, -0.819, 3.108)
C24: at (-0.100, -2.183, 0.478)
O25: at (0.549, 1.890, 2.261)
C26: at (-0.029, -3.276, 1.448)

Bonds of each atom but hydrogen, with their lengths:
C6: N10 1.372, C13 1.539, O25 1.202
N7: C26 1.156
N10: C6 1.372, C19 1.463, H23 1.008
C13: C6 1.539, H9 1.092, C19 1.567, C22 1.535
C15: H2 1.090, H11 1.088, H20 1.091, C22 1.529
C16: H3 1.089, H8 1.089, H12 1.092, C22 1.527
C17: H4 1.090, H5 1.091, H14 1.091, C22 1.533
C19: H1 1.091, N10 1.463, C13 1.567, C24 1.525
C22: C13 1.535, C15 1.529, C16 1.527, C17 1.533
C24: H18 1.086, C19 1.525, H21 1.090, C26 1.463
O25: C6 1.202
C26: N7 1.156, C24 1.463

Double bond: C6=O25
Triple bond: N7#C26

SMILES: CC(C)(C)[C@H]1C(=O)N[C@H]1CC#N

Atoms in the order of the SMILES: C16, C22, C17, C15, C13, C6, O25, N10, C19, C24, C26, N7


C1: at (0.964, 2.100, 1.391)
C2: at (0.269, 1.362, 0.278)
H3: at (-2.262, 0.300, 0.498)
C4: at (-1.958, -0.736, 0.484)
H5: at (2.195, -0.163, -3.333)
H6: at (1.420, 3.050, 1.162)
C7: at (1.860, -0.562, -0.112)
C8: at (1.695, -0.561, -2.455)
H9: at (1.489, 1.505, 2.125)
H10: at (1.760, -1.654, -2.468)
C11: at (-2.962, -1.734, 0.103)
H12: at (-3.958, -1.408, -0.169)
H13: at (0.268, 1.881, -0.672)
H14: at (-2.631, -2.671, -0.330)
O15: at (2.355, -0.029, -1.328)
H16: at (0.640, -0.277, -2.481)
H17: at (-0.983, 1.339, 2.111)
H18: at (-0.276, -2.074, 0.213)
C19: at (-0.534, 1.994, 1.380)
C20: at (0.452, -0.114, 0.177)
H21: at (1.910, -1.657, -0.133)
H22: at (-1.107, 2.879, 1.146)
O23: at (-2.618, -1.552, 1.472)
H24: at (2.539, -0.194, 0.657)
C25: at (-0.528, -1.020, 0.284)

Bonds of each atom but hydrogen, with their lengths:
C1: C2 1.505, H6 1.078, H9 1.081, C19 1.502
C2: C1 1.505, H13 1.083, C19 1.503, C20 1.491
C4: H3 1.080, C11 1.466, O23 1.441, C25 1.472
C7: O15 1.417, C20 1.506, H21 1.096, H24 1.090
C8: H5 1.086, H10 1.095, O15 1.410, H16 1.093
C11: C4 1.466, H12 1.083, H14 1.084, O23 1.423
O15: C7 1.417, C8 1.410
C19: C1 1.502, C2 1.503, H17 1.079, H22 1.080
C20: C2 1.491, C7 1.506, C25 1.339
O23: C4 1.441, C11 1.423
C25: C4 1.472, H18 1.086, C20 1.339

Double bond: C20=C25

C20=C25 E: C7 and C4 on opposite sides

SMILES: COC/C(=C/[C@H]1CO1)C1CC1

Atoms in the order of the SMILES: C8, O15, C7, C20, C25, C4, C11, O23, C2, C1, C19


C1: at (3.655, -3.061, -1.571)
C2: at (-0.896, 2.673, -0.067)
C3: at (1.615, -1.280, -0.737)
S4: at (-3.929, 2.731, 0.885)
H5: at (-0.539, 3.503, -1.963)
H6: at (-5.749, 3.250, 2.419)
C7: at (1.369, -2.649, -0.894)
N8: at (4.673, -3.955, -1.923)
H9: at (3.143, 0.216, -0.875)
C10: at (-4.765, 2.815, 2.376)
C11: at (-0.889, 2.652, -1.397)
H12: at (-0.584, 1.301, 1.522)
H13: at (4.343, -4.781, -2.395)
H14: at (0.958, 0.674, -0.065)
C15: at (-2.570, 1.973, 1.620)
C16: at (0.595, -0.313, -0.325)
C17: at (2.916, -0.836, -0.991)
C18: at (-4.030, 2.294, 3.401)
C19: at (-2.767, 1.808, 2.963)
H20: at (-1.118, -1.510, -0.622)
H21: at (5.428, -3.529, -2.437)
C22: at (-0.727, -0.552, -0.305)
H23: at (-1.227, 1.779, -1.937)
H24: at (-4.373, 2.260, 4.424)
H25: at (4.917, -1.325, -1.587)
H26: at (2.143, -4.576, -1.412)
C27: at (2.363, -3.521, -1.308)
H28: at (-0.550, 3.548, 0.473)
H29: at (-2.030, 1.354, 3.609)
C30: at (-1.383, 1.543, 0.807)
H31: at (-2.576, -0.082, 0.349)
N32: at (-1.721, 0.351, 0.046)
H33: at (0.388, -3.052, -0.681)
C34: at (3.919, -1.704, -1.401)

Bonds of each atom but hydrogen, with their lengths:
C1: N8 1.400, C27 1.396, C34 1.393
C2: C11 1.330, H28 1.085, C30 1.509
C3: C7 1.400, C16 1.465, C17 1.398
S4: C10 1.711, C15 1.721
C7: C3 1.400, C27 1.386, H33 1.082
N8: C1 1.400, H13 1.007, H21 1.008
C10: S4 1.711, H6 1.077, C18 1.365
C11: C2 1.330, H5 1.080, H23 1.081
C15: S4 1.721, C19 1.367, C30 1.502
C16: C3 1.465, H14 1.083, C22 1.344
C17: C3 1.398, H9 1.082, C34 1.388
C18: C10 1.365, C19 1.422, H24 1.080
C19: C15 1.367, C18 1.422, H29 1.080
C22: C16 1.344, H20 1.082, N32 1.388
C27: C1 1.396, C7 1.386, H26 1.083
C30: C2 1.509, H12 1.099, C15 1.502, N32 1.454
N32: C22 1.388, C30 1.454, H31 1.005
C34: C1 1.393, C17 1.388, H25 1.084

Double bonds: C2=C11, C16=C22
Aromatic bonds: C1:C27, C1:C34, C3:C7, C3:C17, S4:C10, S4:C15, C7:C27, C10:C18, C15:C19, C17:C34, C18:C19

C30 [C@H]: H12, N32, C15 anticlockwise seen from C2
C22=C16 E: N32 and C3 on opposite sides

SMILES: C=C[C@H](N/C=C/c1ccc(N)cc1)c1cccs1

Atoms in the order of the SMILES: C11, C2, C30, N32, C22, C16, C3, C7, C27, C1, N8, C34, C17, C15, C19, C18, C10, S4